## Tautomers (computed, isolated molecules, 298.15 K, ±0.016 to 0.03 eV)

tautomer A: tautomer B, ΔH (A to B) (eV), ΔG (A to B) (eV)
CP(C)C=NOC(=O)Cc1ccc([N+](=O)[O-])cc1: CP(C)C=NOC(O)=Cc1ccc([N+](=O)[O-])cc1, 0.691, 0.678
CS(=O)(=O)C=NOC(=O)Cc1ccc(Cl)cc1: CS(=O)(=O)C=NOC(O)=Cc1ccc(Cl)cc1, 0.818, 0.831
CS(=O)(=O)CC(=O)ON=C[SiH3]: CS(=O)(=O)C=C(O)ON=C[SiH3], 0.500, 0.502
CS(=O)(=O)CC(=O)ON=Cc1ccc(C#N)cc1: CS(=O)(=O)C=C(O)ON=Cc1ccc(C#N)cc1, 0.520, 0.547
CS(=O)C=NOC(=O)CS(C)=O: CS(=O)C=NOC(O)=CS(C)=O, 0.672, 0.670
CS(=O)C=NOC(=O)C[Si](C)(C)C: CS(=O)C=NOC(O)=C[Si](C)(C)C, 0.887, 0.876
CS(=O)CC(=O)ON=CS(C)(=O)=O: CS(=O)C=C(O)ON=CS(C)(=O)=O, 0.546, 0.546
CS(=O)CC(=O)ON=Cc1ccc(N)cc1: CS(=O)C=C(O)ONC=C1C=CC(=N)C=C1, 1.931, 1.956
CS(=O)CC(=O)ON=Cc1ccc(N)cc1: CS(=O)CC(=O)ONC=C1C=CC(=N)C=C1, 1.253, 1.267
CS(=O)CC(=O)ON=Cc1ccc(N)cc1: CS(=O)C=C(O)ON=Cc1ccc(N)cc1, 0.505, 0.540
CSC=NOC(=O)CCc1ccccc1: CSC=NOC(O)=CCc1ccccc1, 0.988, 0.985
CSC=NOC(C)=O: C=C(O)ON=CSC, 0.979, 1.003
C[Si](C)(C)C=NOC(=O)Cc1ccccc1: C[Si](C)(C)C=NOC(O)=Cc1ccccc1, 0.760, 0.757
Cc1ccc(C=NOC(=O)CCl)cc1: C=c1ccc(=CNOC(O)=CCl)cc1, 2.312, 2.350
Cc1ccc(C=NOC(=O)CCl)cc1: C=c1ccc(=CNOC(=O)CCl)cc1, 1.297, 1.327
Cc1ccc(C=NOC(=O)CCl)cc1: Cc1ccc(C=NOC(O)=CCl)cc1, 0.894, 0.909